Proton affinities (calculated, gas phase, 298.15 K, ±0.5 kcal/mol):

ClN1CCNCC1:

| ion formed | atom | proton affinity (kcal/mol) |
| --- | --- | --- |
| ClN1CC[NH2+]CC1 | N | 219.2 |
| Cl[NH+]1CCNCC1 | N | 212.2 |

CCC(Cl)P(C)C:

| ion formed | atom | proton affinity (kcal/mol) |
| --- | --- | --- |
| CCC(Cl)[PH+](C)C | P | 223.9 |

C#CCC1NC1C#CC:

| ion formed | atom | proton affinity (kcal/mol) |
| --- | --- | --- |
| C#CCC1[NH2+]C1C#CC | N | 224.4 |

COc1nscc1C#N:

| ion formed | atom | proton affinity (kcal/mol) |
| --- | --- | --- |
| COc1[nH+]scc1C#N | N | 200.3 |
| COc1nscc1C#[NH+] | N | 193.7 |
| C[OH+]c1nscc1C#N | O | 170.6 |

C=CC(B(O)O)S(C)=O:

| ion formed | atom | proton affinity (kcal/mol) |
| --- | --- | --- |
| C=CC(B(O)O)S(C)=[OH+] | O | 214.8 |

OCn1cnnc1:

| ion formed | atom | proton affinity (kcal/mol) |
| --- | --- | --- |
| OCn1cn[nH+]c1 | N | 222.1 |